**Conformers, calculated (isolated molecules, atoms numbered as in the SMILES, hydrogens last, ±0.1 kcal/mol)**

CS(=O)(=O)[C@@H]1CC[C@@H](O[C@@H]2SC[C@@H](S)[C@@H]3CCCC[C@]23NN)C1

conformer: shape | relative energy (kcal/mol)
- 1: C1-S2-C5-C6 179°; C7-C8-O9-C10 179°; C8-O9-C10-S11 -104°; C12-C13-S14-H37 -164°; C19-C20-N21-N22 -62° | 0.00
- 2: C1-S2-C5-C6 -180°; C7-C8-O9-C10 -82°; C8-O9-C10-S11 -78°; C12-C13-S14-H37 -51°; C19-C20-N21-N22 -60° | 0.52
- 3: C1-S2-C5-C6 -62°; C7-C8-O9-C10 -165°; C8-O9-C10-S11 -92°; C12-C13-S14-H37 64°; C19-C20-N21-N22 -61° | 1.70
- 4: C1-S2-C5-C6 -173°; C7-C8-O9-C10 -165°; C8-O9-C10-S11 -89°; C12-C13-S14-H37 66°; C19-C20-N21-N22 57° | 3.70
- 5: C1-S2-C5-C6 179°; C7-C8-O9-C10 -139°; C8-O9-C10-S11 -71°; C12-C13-S14-H37 67°; C19-C20-N21-N22 -49°; hydrogen bond N22-H···O9 2.09 Å | 4.42

CCOc1nccc(/C=N/O)c1S

- 1: C1-C2-O3-C4 179°; C2-O3-C4-N5 0°; C7-C8-C9-N10 2°; C9-N10-O11-H22 -180°; C8-C12-S13-H23 -179° | 0.00
- 2: C1-C2-O3-C4 81°; C2-O3-C4-N5 2°; C7-C8-C9-N10 1°; C9-N10-O11-H22 180°; C8-C12-S13-H23 -180° | 0.44
- 3: C1-C2-O3-C4 179°; C2-O3-C4-N5 0°; C7-C8-C9-N10 -178°; C9-N10-O11-H22 -179°; C8-C12-S13-H23 -1° | 0.74
- 4: C1-C2-O3-C4 81°; C2-O3-C4-N5 2°; C7-C8-C9-N10 180°; C9-N10-O11-H22 180°; C8-C12-S13-H23 0° | 1.18

Cc1ccc(/C=C/O[Si](C)(C)C)cc1

- 1: C4-C5-C6-C7 -169°; C6-C7-O8-Si9 175°; C7-O8-Si9-C10 180° | 0.00
- 2: C4-C5-C6-C7 157°; C6-C7-O8-Si9 -12°; C7-O8-Si9-C10 -175° | 0.05
- 3: C4-C5-C6-C7 25°; C6-C7-O8-Si9 14°; C7-O8-Si9-C10 173° | 0.08
- 4: C4-C5-C6-C7 25°; C6-C7-O8-Si9 -144°; C7-O8-Si9-C10 75° | 0.12

N=C(Cc1ccc(C(F)(F)F)cc1)C1CC1

- 1: N1-C2-C3-C4 113°; C2-C3-C4-C5 115°; C6-C7-C8-F9 139°; N1-C2-C14-C15 -36° | 0.00
- 2: N1-C2-C3-C4 114°; C2-C3-C4-C5 116°; C6-C7-C8-F9 14°; N1-C2-C14-C15 -40° | 0.00
- 3: N1-C2-C3-C4 -110°; C2-C3-C4-C5 -110°; C6-C7-C8-F9 -97°; N1-C2-C14-C15 4° | 0.12
- 4: N1-C2-C3-C4 110°; C2-C3-C4-C5 109°; C6-C7-C8-F9 32°; N1-C2-C14-C15 -77° | 0.14
- 5: N1-C2-C3-C4 -108°; C2-C3-C4-C5 67°; C6-C7-C8-F9 157°; N1-C2-C14-C15 82° | 0.14